## Calculated electron affinities of radicals (isolated molecules, 298.15 K, ±2 kJ/mol)

radical	anion	electron affinity (kJ/mol)
[CH2]C(=O)Nc1cccc(-c2ccccc2)c1	[CH2-]C(=O)Nc1cccc(-c2ccccc2)c1	192.1
[CH2]C(=O)Cc1cccc(S)c1	[CH2-]C(=O)Cc1cccc(S)c1	209.6
[CH2]C(=O)Cc1cccc(Br)c1	[CH2-]C(=O)Cc1cccc(Br)c1	212.3
[CH2]C(=O)Cc1cccc(OC(F)(F)F)c1	[CH2-]C(=O)Cc1cccc(OC(F)(F)F)c1	214.8
CC(=O)[CH]c1cccc(S)c1	CC(=O)[CH-]c1cccc(S)c1	217.3
CC(=O)[CH]c1cccc(Br)c1	CC(=O)[CH-]c1cccc(Br)c1	227.4
[CH2]C(=O)Cc1cccc(C(N)=O)c1	[CH2-]C(=O)Cc1cccc(C(N)=O)c1	228.7
CC(=O)[CH]c1cccc(OC(F)(F)F)c1	CC(=O)[CH-]c1cccc(OC(F)(F)F)c1	234.3
CC(=O)[CH]c1cccc(C(N)=O)c1	CC(=O)[CH-]c1cccc(C(N)=O)c1	235.8
CC(=O)Cc1cccc([S])c1	CC(=O)Cc1cccc([S-])c1	251.1
CC(=O)[N]c1cccc(-c2ccccc2)c1	CC(=O)[N-]c1cccc(-c2ccccc2)c1	266.9
CC(=O)Cc1cccc(C([NH])=O)c1	CC(=O)Cc1cccc(C([NH-])=O)c1	313.2